Proton affinities (computed, gas phase, 298.15 K, ±0.5 kcal/mol):

CP(C)C(C)(N)O

ion formed: atom | proton affinity (kcal/mol)
C[PH+](C)C(C)(N)O: P | 230.2
CP(C)C(C)([NH3+])O: N | 218.2

CP(C)C(N)(O)CCCl

C[PH+](C)C(N)(O)CCCl: P | 229.5
CP(C)C([NH3+])(O)CCCl: N | 221.3

CP(C)CC(N)(O)c1ccc(C#N)cc1

C[PH+](C)CC(N)(O)c1ccc(C#N)cc1: P | 227.8
CP(C)CC([NH3+])(O)c1ccc(C#N)cc1: N | 216.0
CP(C)CC(N)(O)c1ccc(C#[NH+])cc1: N | 198.6

CS(=O)(=O)C(N)(O)CC1CCC1

CS(=O)(=O)C([NH3+])(O)CC1CCC1: N | 213.5
CS(=O)(=[OH+])C(N)(O)CC1CCC1: O | 201.0

CS(=O)(=O)C(N)(O)CCN

CS(=O)(=O)C(N)(O)CC[NH3+]: N | 226.6
CS(=O)(=O)C([NH3+])(O)CCN: N | 222.0

CS(=O)(=O)C(N)(O)CCl

CS(=O)(=O)C([NH3+])(O)CCl: N | 206.0
CS(=O)(=[OH+])C(N)(O)CCl: O | 195.2

CS(=O)(=O)CC(N)(O)S(C)(=O)=O

CS(=O)(=O)CC([NH3+])(O)S(C)(=O)=O: N | 212.3
CS(=O)(=O)CC(N)(O)S(C)(=O)=[OH+]: O | 204.7

CS(=O)C(C)(N)O

CS(=[OH+])C(C)(N)O: O | 214.2
CS(=O)C(C)([NH3+])O: N | 212.1